# Proton affinities (computed, isolated molecules, 298.15 K, from a machine-learned potential, ±0.5 kcal/mol)

## COc1cnc(F)nc1

| ion formed | atom | proton affinity (kcal/mol) |
| --- | --- | --- |
| COc1cnc(F)[nH+]c1 | N | 207.0 |
| C[OH+]c1cnc(F)nc1 | O | 170.3 |

## CC1CN(C#N)CCO1

| ion formed | atom | proton affinity (kcal/mol) |
| --- | --- | --- |
| CC1CN(C#[NH+])CCO1 | N | 205.6 |
| CC1C[NH+](C#N)CCO1 | N | 190.7 |
| CC1CN(C#N)CC[OH+]1 | O | 185.6 |

## CC(=O)BCC(C)C

| ion formed | atom | proton affinity (kcal/mol) |
| --- | --- | --- |
| CC(=[OH+])BCC(C)C | O | 199.6 |

## COCc1ccc[nH]1

| ion formed | atom | proton affinity (kcal/mol) |
| --- | --- | --- |
| C[OH+]Cc1ccc[nH]1 | O | 199.1 |

## ON=CC1CCCCN1

| ion formed | atom | proton affinity (kcal/mol) |
| --- | --- | --- |
| ON=CC1CCCC[NH2+]1 | N | 229.3 |
| O[NH+]=CC1CCCCN1 | N | 218.6 |